Isomers (calculated, gas phase, 298.15 K)

C4H8O3 (±0.3 kcal/mol)

| isomer | enthalpy above the lowest of these (kcal/mol) |
| --- | --- |
| COC1OCCO1 | 3.8 |
| OC1COCOC1 | 0.0 |

C6H8F5N (±0.5 kcal/mol)

| isomer | enthalpy above the lowest of these (kcal/mol) |
| --- | --- |
| FC(F)[C@H]1NCC[C@@H]1C(F)(F)F | 0.8 |
| FC(F)[C@H]1CCN(C(F)(F)F)C1 | 0.0 |

C11H13NO2 (±0.2 kcal/mol)

| isomer | enthalpy above the lowest of these (kcal/mol) |
| --- | --- |
| COC(=O)C/C=C\c1cccc(N)c1 | 0.7 |
| COC(=O)C/C=C/c1cccc(N)c1 | 0.0 |

C11H18OS (±0.2 kcal/mol)

| isomer | enthalpy above the lowest of these (kcal/mol) |
| --- | --- |
| C=C[C@@H](C[C@@H](C=C)C(=C)C)[S@@](C)=O | 1.0 |
| C=C[C@H](C[C@@H](C=C)[S@](C)=O)C(=C)C | 0.6 |
| C=C[C@@H](C[C@@H](C=C)C(=C)C)[S@](C)=O | 0.1 |
| C=C[C@H](C[C@@H](C=C)[S@@](C)=O)C(=C)C | 0.0 |

C15H29NO2Si (±0.3 kcal/mol)

| isomer | enthalpy above the lowest of these (kcal/mol) |
| --- | --- |
| C[Si](C)(C)[C@H]1CCOC[C@H](/N=C\[C@@H]2CCCCO2)C1 | 4.5 |
| C[Si](C)(C)[C@H]1CCOC[C@H](/N=C/[C@@H]2CCCCO2)C1 | 2.1 |
| C[Si](C)(C)[C@H]1CCOC[C@H](/N=C/[C@H]2CCCCO2)C1 | 1.2 |
| C[Si](C)(C)[C@H]1CCOC[C@@H](/N=C/[C@H]2CCCCO2)C1 | 0.0 |

C7H7NO3 (±0.2 kcal/mol)

| isomer | enthalpy above the lowest of these (kcal/mol) |
| --- | --- |
| C#C[C@H]1C(=O)N[C@@H]1C(=O)OC | 0.2 |
| C#C[C@H]1C(=O)N[C@H]1C(=O)OC | 0.0 |

C20H34BrNO (±0.3 kcal/mol)

| isomer | enthalpy above the lowest of these (kcal/mol) |
| --- | --- |
| CN[C@]1(Br)CC[C@H]2CCCC[C@@H]2[C@@H]1O[C@@H]1CC[C@@H]2CCC[C@@H]2C1 | 7.8 |
| CN[C@]1(Br)CC[C@H]2CCCC[C@H]2[C@H]1O[C@H]1CC[C@H]2CCC[C@H]2C1 | 5.6 |
| CN[C@]1(Br)CC[C@H]2CCCC[C@H]2[C@H]1O[C@H]1CC[C@@H]2CCC[C@H]2C1 | 5.0 |
| CN[C@]1(Br)CC[C@H]2CCCC[C@@H]2[C@H]1O[C@H]1CC[C@@H]2CCC[C@H]2C1 | 0.0 |

C12H7NO (±0.6 kcal/mol)

| isomer | enthalpy above the lowest of these (kcal/mol) |
| --- | --- |
| C#CC(=C=O)Cc1ccc(C#N)cc1 | 64.5 |
| C#Cc1ccc2ccc(C=O)cc2n1 | 38.6 |
| C#Cc1ccc2ccc(C=O)nc2c1 | 37.3 |
| N#Cc1ccc2cccc(C=O)c2c1 | 2.2 |
| N#Cc1cccc2ccc(C=O)cc12 | 0.0 |